Effects of one substituent, computed (isolated molecules, 298.15 K, ±3 kJ/mol):

Bond dissociation enthalpy

substituent: molecule | product | bond dissociation enthalpy (kJ/mol)
- tert-butyl: CC(C)(C)CC(=O)c1cccc(C=O)c1 | CC(C)(C)CC(=O)c1[c]c(C=O)ccc1 + [H] | 470
- amino: NCC(=O)c1cccc(C=O)c1 | NCC(=O)c1[c]c(C=O)ccc1 + [H] | 471
- isopropyl: CC(C)CC(=O)c1cccc(C=O)c1 | CC(C)CC(=O)c1[c]c(C=O)ccc1 + [H] | 471
- methoxycarbonyl: COC(=O)CC(=O)c1cccc(C=O)c1 | COC(=O)CC(=O)c1[c]c(C=O)ccc1 + [H] | 473
- methylthio: CSCC(=O)c1cccc(C=O)c1 | CSCC(=O)c1[c]c(C=O)ccc1 + [H] | 476

- 2-hydroxyethyl: CC(CN)CCCO | CC([CH]N)CCCO + [H] | 385
- nitro: CC(CN)C[N+](=O)[O-] | CC([CH]N)C[N+](=O)[O-] + [H] | 385
- trifluoromethoxy: CC(CN)COC(F)(F)F | CC([CH]N)COC(F)(F)F + [H] | 385
- isopropyl: CC(C)CC(C)CN | CC(C)CC(C)[CH]N + [H] | 387
- methylsulfonyl: CC(CN)CS(C)(=O)=O | CC([CH]N)CS(C)(=O)=O + [H] | 393

Loss of water

substituent: molecule | product | reaction enthalpy (kJ/mol)
- 4-pyridyl: CC(=O)OCC(O)c1ccncc1 | CC(=O)OC=Cc1ccncc1 + O | 35
- 4-chlorophenyl: CC(=O)OCC(O)c1ccc(Cl)cc1 | CC(=O)OC=Cc1ccc(Cl)cc1 + O | 35
- H: CC(=O)OCCO | C=COC(C)=O + O | 38
- amino: CC(=O)OCC(N)O | CC(=O)OC=CN + O | 52
- hydroxy: CC(=O)OCC(O)O | CC(=O)OC=CO + O | 69